## Conformers, calculated (isolated molecules, atoms numbered as in the SMILES, hydrogens last, ±0.004 eV)

### NCc1cc(Br)n[nH]1

conformer: shape, relative energy (eV)
- 1: H9-N1-C2-C3 167°; N1-C2-C3-C4 154°, 0.000
- 2: H9-N1-C2-C3 -58°; N1-C2-C3-C4 -86°, 0.101
- 3: H9-N1-C2-C3 -66°; N1-C2-C3-C4 -29°, 0.108

### NCc1cc(C(N)=O)n[nH]1

- 1: H11-N1-C2-C3 168°; N1-C2-C3-C4 153°; C4-C5-C6-N7 178°; C5-C6-N7-H16 3°, 0.000
- 2: H11-N1-C2-C3 58°; N1-C2-C3-C4 86°; C4-C5-C6-N7 180°; C5-C6-N7-H16 -179°, 0.109
- 3: H11-N1-C2-C3 -64°; N1-C2-C3-C4 -27°; C4-C5-C6-N7 180°; C5-C6-N7-H16 2°, 0.130
- 4: H11-N1-C2-C3 -167°; N1-C2-C3-C4 -153°; C4-C5-C6-N7 -18°; C5-C6-N7-H16 -24°, 0.277

### NCc1cc(C=O)n[nH]1

- 1: H10-N1-C2-C3 -75°; N1-C2-C3-C4 152°; C4-C5-C6-O7 0°, 0.000
- 2: H10-N1-C2-C3 60°; N1-C2-C3-C4 -89°; C4-C5-C6-O7 1°, 0.113
- 3: H10-N1-C2-C3 -66°; N1-C2-C3-C4 -26°; C4-C5-C6-O7 1°, 0.125
- 4: H10-N1-C2-C3 -166°; N1-C2-C3-C4 -153°; C4-C5-C6-O7 -179°, 0.170
- 5: H10-N1-C2-C3 174°; N1-C2-C3-C4 -28°; C4-C5-C6-O7 -180°, 0.277

### NCc1cc(CO)[nH]n1

- 1: H10-N1-C2-C3 64°; N1-C2-C3-C4 44°; C4-C5-C6-O7 -136°; C5-C6-O7-H17 61°, 0.000
- 2: H10-N1-C2-C3 58°; N1-C2-C3-C4 -175°; C4-C5-C6-O7 -135°; C5-C6-O7-H17 61°, 0.005
- 3: H10-N1-C2-C3 57°; N1-C2-C3-C4 177°; C4-C5-C6-O7 -161°; C5-C6-O7-H17 -171°, 0.030
- 4: H10-N1-C2-C3 64°; N1-C2-C3-C4 45°; C4-C5-C6-O7 166°; C5-C6-O7-H17 171°, 0.032

### NCc1cc(F)[nH]n1

- 1: H9-N1-C2-C3 -175°; N1-C2-C3-C4 44°, 0.000
- 2: H9-N1-C2-C3 -57°; N1-C2-C3-C4 179°, 0.002

### NCc1cc(S)n[nH]1

- 1: H9-N1-C2-C3 -74°; N1-C2-C3-C4 153°; C4-C5-S6-H14 179°, 0.000
- 2: H9-N1-C2-C3 168°; N1-C2-C3-C4 153°; C4-C5-S6-H14 -4°, 0.036
- 3: H9-N1-C2-C3 -59°; N1-C2-C3-C4 86°; C4-C5-S6-H14 176°, 0.094
- 4: H9-N1-C2-C3 176°; N1-C2-C3-C4 -29°; C4-C5-S6-H14 177°, 0.104
- 5: H9-N1-C2-C3 60°; N1-C2-C3-C4 -87°; C4-C5-S6-H14 4°, 0.128